Reaction thermochemistry, computed (isolated molecules, 298.15 K, ±4 kJ/mol)

reaction: ΔH (kJ/mol); Gibbs energy of reaction (kJ/mol)
- CSc1cccc2ccc(C(C)(C)C)cc12 + O[N+](=O)[O-] = CSc1c([N+](=O)[O-])ccc2ccc(C(C)(C)C)cc12 + O: -109; -103